Relaxed molecules, computed positions (Å). Atoms in the order of the SMILES, hydrogens last

atom x y z
C1 -0.077 2.621 1.258
N2 -0.046 1.257 0.749
C3 -1.226 0.539 0.968
C4 -1.431 -0.779 0.779
C5 -0.453 -1.794 0.425
C6 0.907 -1.828 0.631
C7 1.506 -3.043 0.204
C8 0.599 -3.918 -0.323
S9 -0.982 -3.267 -0.303
C10 0.542 1.140 -0.561
C11 -0.306 1.734 -1.670
O12 -1.389 2.238 -1.543
O13 0.323 1.623 -2.858
H14 -0.368 2.604 2.305
H15 0.924 3.044 1.194
H16 -0.771 3.257 0.703
H17 -2.057 1.130 1.338
H18 -2.443 -1.124 0.942
H19 1.442 -1.018 1.102
H20 2.559 -3.260 0.291
H21 0.778 -4.902 -0.722
H22 0.725 0.097 -0.816
H23 1.511 1.640 -0.576
H24 -0.269 2.007 -3.517

Bonds of each atom but hydrogen, with their lengths:
C1: N2 1.456, H14 1.087, H15 1.089, H16 1.093
N2: C1 1.456, C3 1.399, C10 1.441
C3: N2 1.399, C4 1.347, H17 1.085
C4: C3 1.347, C5 1.453, H18 1.082
C5: C4 1.453, C6 1.376, S9 1.726
C6: C5 1.376, C7 1.420, H19 1.079
C7: C6 1.420, C8 1.366, H20 1.079
C8: C7 1.366, S9 1.710, H21 1.077
S9: C5 1.726, C8 1.710
C10: N2 1.441, C11 1.517, H22 1.089, H23 1.090
C11: C10 1.517, O12 1.201, O13 1.349
O12: C11 1.201
O13: C11 1.349, H24 0.966

Double bonds: C3=C4, C11=O12
Aromatic bonds: C5:C6, C5:S9, C6:C7, C7:C8, C8:S9

SMILES: CN(/C=C\c1cccs1)CC(=O)O

atom x y z
O1 -1.865 1.345 -1.474
N2 -2.487 1.171 -0.444
O3 -3.604 1.598 -0.198
C4 -1.869 0.315 0.634
N5 -0.463 0.214 0.420
C6 0.035 -0.954 0.367
C7 1.494 -1.160 0.132
C8 2.235 0.132 -0.172
O9 1.778 0.736 -1.361
H10 -2.093 0.829 1.564
H11 -2.416 -0.630 0.587
H12 -0.592 -1.845 0.476
H13 1.607 -1.861 -0.700
H14 1.923 -1.652 1.011
H15 3.291 -0.085 -0.322
H16 2.146 0.815 0.676
H17 0.878 1.036 -1.196

Bonds of each atom but hydrogen, with their lengths:
O1: N2 1.216
N2: O1 1.216, O3 1.221, C4 1.509
O3: N2 1.221
C4: N2 1.509, N5 1.426, H10 1.086, H11 1.093
N5: C4 1.426, C6 1.271
C6: N5 1.271, C7 1.492, H12 1.095
C7: C6 1.492, C8 1.520, H13 1.094, H14 1.095
C8: C7 1.520, O9 1.410, H15 1.088, H16 1.092
O9: C8 1.410, H17 0.963

Double bonds: O1=N2, N5=C6

SMILES: O=[N+]([O-])C/N=C/CCO

atom x y z
C1 -1.586 -3.049 -0.219
O2 -0.654 -1.965 -0.150
C3 -1.225 -0.753 -0.051
O4 -2.417 -0.574 -0.035
C5 -0.206 0.313 0.020
C6 -0.500 1.617 0.065
C7 0.730 2.467 0.165
C8 1.863 1.469 -0.128
C9 1.273 0.088 0.135
F10 1.566 -0.317 1.444
H11 -2.204 -3.071 0.674
H12 -0.982 -3.946 -0.291
H13 -2.225 -2.941 -1.092
H14 -1.509 2.003 0.057
H15 0.714 3.300 -0.537
H16 0.802 2.897 1.166
H17 2.140 1.533 -1.180
H18 2.758 1.625 0.469
H19 1.662 -0.692 -0.514

Bonds of each atom but hydrogen, with their lengths:
C1: O2 1.431, H11 1.086, H12 1.084, H13 1.087
O2: C1 1.431, C3 1.343
C3: O2 1.343, O4 1.205, C5 1.476
O4: C3 1.205
C5: C3 1.476, C6 1.337, C9 1.500
C6: C5 1.337, C7 1.498, H14 1.080
C7: C6 1.498, C8 1.538, H15 1.089, H16 1.092
C8: C7 1.538, C9 1.525, H17 1.090, H18 1.087
C9: C5 1.500, C8 1.525, F10 1.401, H19 1.087
F10: C9 1.401

Double bonds: C3=O4, C5=C6

SMILES: COC(=O)C1=CCC[C@H]1F

atom x y z
C1 -2.715 -2.169 -1.085
C2 -1.908 -2.137 -0.191
C3 -0.925 -2.093 0.886
C4 -0.028 -0.905 0.778
C5 0.037 0.146 -0.067
C6 1.136 0.908 0.429
C7 1.698 2.158 -0.064
C8 1.244 2.800 -1.143
N9 1.673 0.343 1.485
O10 0.935 -0.816 1.714
H11 -3.429 -2.202 -1.870
H12 -1.433 -2.068 1.851
H13 -0.319 -3.000 0.873
H14 -0.603 0.343 -0.907
H15 2.528 2.552 0.508
H16 0.417 2.416 -1.725
H17 1.694 3.724 -1.468

Bonds of each atom but hydrogen, with their lengths:
C1: C2 1.205, H11 1.062
C2: C1 1.205, C3 1.459
C3: C2 1.459, C4 1.493, H12 1.091, H13 1.091
C4: C3 1.493, C5 1.350, O10 1.346
C5: C4 1.350, C6 1.426, H14 1.074
C6: C5 1.426, C7 1.457, N9 1.313
C7: C6 1.457, C8 1.335, H15 1.082
C8: C7 1.335, H16 1.082, H17 1.078
N9: C6 1.313, O10 1.393
O10: C4 1.346, N9 1.393

Double bond: C7=C8
Triple bond: C1#C2
Aromatic bonds: C4:C5, C4:O10, C5:C6, C6:N9, N9:O10

SMILES: C#CCc1cc(C=C)no1

atom x y z
C1 2.425 2.655 -0.547
S2 0.748 2.473 -0.057
O3 0.704 2.161 1.341
O4 -0.009 3.569 -0.563
N5 0.327 1.135 -0.987
C6 -0.229 0.180 -0.338
C7 -0.688 -1.000 -1.048
C8 -1.314 -2.040 -0.481
C9 -1.683 -2.179 0.970
C10 -1.184 -3.444 1.517
N11 -0.786 -4.447 1.926
H12 2.789 3.550 -0.049
H13 2.455 2.773 -1.626
H14 2.985 1.782 -0.225
H15 -0.356 0.252 0.743
H16 -0.501 -1.006 -2.114
H17 -1.608 -2.869 -1.112
H18 -2.770 -2.181 1.069
H19 -1.304 -1.364 1.581

Bonds of each atom but hydrogen, with their lengths:
C1: S2 1.757, H12 1.087, H13 1.086, H14 1.086
S2: C1 1.757, O3 1.433, O4 1.425, N5 1.683
O3: S2 1.433
O4: S2 1.425
N5: S2 1.683, C6 1.282
C6: N5 1.282, C7 1.452, H15 1.091
C7: C6 1.452, C8 1.340, H16 1.082
C8: C7 1.340, C9 1.504, H17 1.083
C9: C8 1.504, C10 1.466, H18 1.092, H19 1.087
C10: C9 1.466, N11 1.154
N11: C10 1.154

Double bonds: S2=O3, S2=O4, N5=C6, C7=C8
Triple bond: C10#N11

SMILES: CS(=O)(=O)/N=C/C=C\CC#N

atom x y z
N1 -0.450 -1.483 -0.822
C2 -1.117 -0.718 -0.056
C3 -0.660 0.577 0.574
C4 0.719 0.980 0.174
C5 1.897 0.700 0.811
C6 3.037 1.195 0.119
C7 2.704 1.838 -1.037
S8 1.010 1.845 -1.285
C9 -2.535 -1.125 0.296
N10 -2.943 -2.264 -0.290
O11 -3.208 -0.446 1.052
H12 0.486 -1.108 -0.982
H13 -1.396 1.346 0.333
H14 -0.717 0.460 1.657
H15 1.940 0.163 1.747
H16 4.053 1.083 0.466
H17 3.357 2.312 -1.749
H18 -2.306 -2.753 -0.895
H19 -3.869 -2.603 -0.109

Bonds of each atom but hydrogen, with their lengths:
N1: C2 1.272, H12 1.021
C2: N1 1.272, C3 1.511, C9 1.517
C3: C2 1.511, C4 1.491, H13 1.091, H14 1.091
C4: C3 1.491, C5 1.368, S8 1.721
C5: C4 1.368, C6 1.422, H15 1.080
C6: C5 1.422, C7 1.364, H16 1.079
C7: C6 1.364, S8 1.712, H17 1.076
S8: C4 1.721, C7 1.712
C9: C2 1.517, N10 1.344, O11 1.219
N10: C9 1.344, H18 1.005, H19 1.003
O11: C9 1.219

Double bonds: N1=C2, C9=O11
Aromatic bonds: C4:C5, C4:S8, C5:C6, C6:C7, C7:S8

SMILES: N=C(Cc1cccs1)C(N)=O